## Conformers (computed, gas phase, atoms numbered as in the SMILES, hydrogens last, machine-learned potential, ±0.004 eV)

### CC(=O)[C@@H]1O[C@@H]1CN

conformer: shape, energy above the lowest (eV)
1: C1-C2-C4-O5 -28°; O5-C6-C7-N8 -157°; C6-C7-N8-H16 -172°, 0.000
2: C1-C2-C4-O5 -12°; O5-C6-C7-N8 77°; C6-C7-N8-H16 -66°, 0.006
3: C1-C2-C4-O5 -32°; O5-C6-C7-N8 -35°; C6-C7-N8-H16 72°, 0.009
4: C1-C2-C4-O5 -10°; O5-C6-C7-N8 71°; C6-C7-N8-H16 63°, 0.013
5: C1-C2-C4-O5 -20°; O5-C6-C7-N8 -155°; C6-C7-N8-H16 56°, 0.013

### CC(=O)[C@@H]1O[C@H]1CN

1: C1-C2-C4-O5 14°; O5-C6-C7-N8 -80°; C6-C7-N8-H16 68°, 0.000
2: C1-C2-C4-O5 13°; O5-C6-C7-N8 43°; C6-C7-N8-H16 69°, 0.003
3: C1-C2-C4-O5 13°; O5-C6-C7-N8 -73°; C6-C7-N8-H16 55°, 0.010
4: C1-C2-C4-O5 13°; O5-C6-C7-N8 -85°; C6-C7-N8-H16 168°, 0.094

### CC(=O)Oc1cccnc1-c1cccs1

1: C1-C2-O4-C5 178°; C2-O4-C5-C6 67°; N9-C10-C11-C12 -6°, 0.000
2: C1-C2-O4-C5 -176°; C2-O4-C5-C6 -94°; N9-C10-C11-C12 -161°, 0.008
3: C1-C2-O4-C5 5°; C2-O4-C5-C6 -101°; N9-C10-C11-C12 -167°, 0.112
4: C1-C2-O4-C5 -5°; C2-O4-C5-C6 -91°; N9-C10-C11-C12 9°, 0.166